**Reaction enthalpies from bond strengths, computed (isolated molecules, 298.15 K, bond dissociation enthalpies in kcal/mol, ±0.8 kcal/mol)**

CC(COc1ncccc1B(O)O)N1CCc2c1ccnc2S + CCl → C + CC(COc1ncccc1B(O)O)N1CCc2c(S)ncc(Cl)c21; broken H-C in CC(COc1ncccc1B(O)O)N1CCc2c1ccnc2S 113.3, C-Cl in CCl 83.6; formed H-C in C 104.7, C-Cl in CC(COc1ncccc1B(O)O)N1CCc2c(S)ncc(Cl)c21 98.2; ΔH 196.9 - 202.9 = -6.0 kcal/mol